## Reaction thermochemistry (computed, gas phase, 298.15 K, machine-learned potential, ±0.9 kcal/mol)

reaction: type, ΔH (kcal/mol)
Fc1ccc2ccccc2n1 + nitric acid (O[N+](=O)[O-]) ⇌ O=[N+]([O-])c1ccc2nc(F)ccc2c1 + water (O): nitration of the aromatic ring with nitric acid, -29.7
N#Cc1ccc2ccc(-c3ccccc3)nc2c1 + chlorine (ClCl) ⇌ N#Cc1ccc2ccc(-c3cccc(Cl)c3)nc2c1 + hydrogen chloride (Cl): chlorination of the aromatic ring, -29.2
N#Cc1ccc2ccc(Br)cc2n1 + nitric acid (O[N+](=O)[O-]) ⇌ N#Cc1ccc2ccc(Br)c([N+](=O)[O-])c2n1 + water (O): nitration of the aromatic ring with nitric acid, -19.9